## Enthalpies of isomers, calculated (isolated molecules, 298.15 K, machine-learned potential, ±1 kJ/mol)

### C7H8O6

isomer: ΔH relative to the lowest isomer listed (kJ/mol)
CC(=O)O[C@H]1C[C@H](C(=O)O)C(=O)O1: 0
CC(=O)O[C@H]1C[C@@H](C(=O)O)C(=O)O1: 6

### C9H12

CC[C@@H]1[C@H]2C=CC=C[C@H]21: 0
CC[C@H]1[C@H]2C=CC=C[C@H]21: 2

### C11H21NO3

OCCCO[C@H]1C[C@H]2NCCCC[C@H]2O1: 0
OCCCO[C@H]1C[C@@H]2NCCCC[C@H]2O1: 4
OCCCO[C@H]1C[C@@H]2NCCCC[C@@H]2O1: 5
OCCCO[C@H]1C[C@H]2NCCCC[C@@H]2O1: 10

### C14H16N6O3S

C#Cc1ncncc1[C@](C)(CC(=O)Nc1nnon1)[C@@H](S)CCO: 0
C#Cc1ncncc1[C@](C)(CC(=O)Nc1nnon1)[C@H](S)CCO: 12